# Bond strengths of COC(C)(OC)B(O)O, calculated (gas phase, 298.15 K, machine-learned potential, ±0.5 kcal/mol)

bond: radicals formed | bond dissociation enthalpy (kcal/mol)
- C-O: methyl radical, [CH3] + COC(C)([O])B(O)O | 75.9
- C-O: methoxy radical, C[O] + CO[C](C)B(O)O | 78.1
- C-C: CO[C](OC)B(O)O + methyl radical, [CH3] | 77.2
- C-B: CO[C](C)OC + O[B]O | 96.6
- B-O: COC(C)([B]O)OC + hydroxyl radical, [OH] | 153.5
- C-H: [CH2]OC(C)(OC)B(O)O + hydrogen atom, [H] | 96.4
- C-H: [CH2]C(OC)(OC)B(O)O + hydrogen atom, [H] | 101.8
- O-H: COC(C)(OC)B([O])O + hydrogen atom, [H] | 111.1